# Computed enthalpies of homolysis of CS(=O)(=O)OC1CCCC1CN (isolated molecules, 298.15 K, ±2 kJ/mol)

bond: radicals formed; enthalpy of homolysis (kJ/mol)
C-H: [CH2]S(=O)(=O)OC1CCCC1CN + [H] (hydrogen atom); 435.2
N-H: CS(=O)(=O)OC1CCCC1C[NH] + [H] (hydrogen atom); 420.8
C-H: CS(=O)(=O)O[C]1CCCC1CN + [H] (hydrogen atom); 409.9
C-H: CS(=O)(=O)OC1[CH]CCC1CN + [H] (hydrogen atom); 409.2
C-H: CS(=O)(=O)OC1CC[CH]C1CN + [H] (hydrogen atom); 408.0
C-H: CS(=O)(=O)OC1C[CH]CC1CN + [H] (hydrogen atom); 405.7
C-H: CS(=O)(=O)OC1CCC[C]1CN + [H] (hydrogen atom); 399.3
C-H: CS(=O)(=O)OC1CCCC1[CH]N + [H] (hydrogen atom); 380.1
C-O: CS([O])(=O)=O + NCC1[CH]CCC1; 375.4
C-N: [CH2]C1CCCC1OS(C)(=O)=O + [NH2] (amino radical); 366.1
O-S: C[S](=O)=O + NCC1CCCC1[O]; 347.0
C-C: CS(=O)(=O)OC1[CH]CCC1 + [CH2]N; 341.1
C-S: [CH3] (methyl radical) + NCC1CCCC1O[S](=O)=O; 329.2